Bond strengths, computed (gas phase, 298.15 K, from a machine-learned potential, ±0.02 eV):

**C=C(C)C=COCC(=C)C(F)(F)F**

| bond | radicals formed | bond dissociation enthalpy (eV) |
| --- | --- | --- |
| C-C | C=[C]C=COCC(=C)C(F)(F)F + methyl radical, [CH3] | 4.055 |
| C-C | C=[C]C + [CH]=COCC(=C)C(F)(F)F | 4.959 |
| C-O | [CH]=CC(=C)C + C=C(C[O])C(F)(F)F | 4.349 |
| C-O | C=C(C)C=C[O] + [CH2]C(=C)C(F)(F)F | 1.878 |
| C-C | [CH2]OC=CC(=C)C + C=[C]C(F)(F)F | 4.383 |
| C-C | C=[C]COC=CC(=C)C + F[C](F)F | 4.681 |
| C-F | C=C(C)C=COCC(=C)[C](F)F + fluorine atom, [F] | 5.088 |
| C-H | [CH]=C(C)C=COCC(=C)C(F)(F)F + hydrogen atom, [H] | 4.893 |
| C-H | [CH2]C(=C)C=COCC(=C)C(F)(F)F + hydrogen atom, [H] | 3.946 |
| C-H | C=C(C)[C]=COCC(=C)C(F)(F)F + hydrogen atom, [H] | 4.532 |
| C-H | C=C(C)C=[C]OCC(=C)C(F)(F)F + hydrogen atom, [H] | 4.765 |
| C-H | C=C(C)C=CO[CH]C(=C)C(F)(F)F + hydrogen atom, [H] | 3.618 |
| C-H | [CH]=C(COC=CC(=C)C)C(F)(F)F + hydrogen atom, [H] | 4.949 |

**CN(C)C(Oc1cnnc(N)n1)N(C=O)Cc1nnc[nH]1**

| bond | radicals formed | bond dissociation enthalpy (eV) |
| --- | --- | --- |
| C-N | methyl radical, [CH3] + C[N]C(Oc1cnnc(N)n1)N(C=O)Cc1nnc[nH]1 | 3.468 |
| C-N | C[N]C + Nc1nncc(O[CH]N(C=O)Cc2nnc[nH]2)n1 | 3.654 |
| C-O | CN(C)[CH]N(C=O)Cc1nnc[nH]1 + Nc1nncc([O])n1 | 3.147 |
| C-O | CN(C)C([O])N(C=O)Cc1nnc[nH]1 + Nc1n[c]cnn1 | 4.532 |
| C-N | CN(C)C(Oc1cnn[c]n1)N(C=O)Cc1nnc[nH]1 + amino radical, [NH2] | 4.916 |
| C-N | CN(C)[CH]Oc1cnnc(N)n1 + O=C[N]Cc1nnc[nH]1 | 4.181 |
| C-N | CN(C)C([N]Cc1nnc[nH]1)Oc1cnnc(N)n1 + formyl radical, [CH]=O | 4.099 |
| C-N | CN(C)C([N]C=O)Oc1cnnc(N)n1 + [CH2]c1nnc[nH]1 | 3.794 |
| C-C | [CH2]N(C=O)C(Oc1cnnc(N)n1)N(C)C + [c]1nnc[nH]1 | 4.790 |
| C-H | [CH2]N(C)C(Oc1cnnc(N)n1)N(C=O)Cc1nnc[nH]1 + hydrogen atom, [H] | 4.117 |
| C-H | CN(C)[C](Oc1cnnc(N)n1)N(C=O)Cc1nnc[nH]1 + hydrogen atom, [H] | 4.080 |
| C-H | CN(C)C(Oc1[c]nnc(N)n1)N(C=O)Cc1nnc[nH]1 + hydrogen atom, [H] | 4.768 |
| N-H | CN(C)C(Oc1cnnc([NH])n1)N(C=O)Cc1nnc[nH]1 + hydrogen atom, [H] | 4.489 |
| C-H | CN(C)C(Oc1cnnc(N)n1)N([C]=O)Cc1nnc[nH]1 + hydrogen atom, [H] | 4.172 |
| C-H | CN(C)C(Oc1cnnc(N)n1)N([CH]c1nnc[nH]1)C=O + hydrogen atom, [H] | 3.934 |
| C-H | CN(C)C(Oc1cnnc(N)n1)N(C=O)Cc1nn[c][nH]1 + hydrogen atom, [H] | 5.160 |
| N-H | CN(C)C(Oc1cnnc(N)n1)N(C=O)CC1=NN=C[N]1 + hydrogen atom, [H] | 4.620 |

**O=C(O)C(NB(O)O)C(F)F**

| bond | radicals formed | bond dissociation enthalpy (eV) |
| --- | --- | --- |
| C-O | O=[C]C(NB(O)O)C(F)F + hydroxyl radical, [OH] | 4.767 |
| C-C | O=[C]O + OB(O)N[CH]C(F)F | 3.573 |
| C-N | O=C(O)[CH]C(F)F + [NH]B(O)O | 4.063 |
| B-N | [NH]C(C(=O)O)C(F)F + O[B]O | 5.449 |
| B-O | O=C(O)C(N[B]O)C(F)F + hydroxyl radical, [OH] | 6.422 |
| C-C | O=C(O)[CH]NB(O)O + F[CH]F | 3.194 |
| C-F | O=C(O)C([CH]F)NB(O)O + fluorine atom, [F] | 5.250 |
| O-H | [O]C(=O)C(NB(O)O)C(F)F + hydrogen atom, [H] | 4.820 |
| C-H | O=C(O)[C](NB(O)O)C(F)F + hydrogen atom, [H] | 3.721 |
| N-H | O=C(O)C([N]B(O)O)C(F)F + hydrogen atom, [H] | 4.913 |
| O-H | [O]B(O)NC(C(=O)O)C(F)F + hydrogen atom, [H] | 5.134 |
| C-H | O=C(O)C(NB(O)O)[C](F)F + hydrogen atom, [H] | 4.447 |

**COCN=CC[N+](=O)[O-]**

| bond | radicals formed | bond dissociation enthalpy (eV) |
| --- | --- | --- |
| C-O | methyl radical, [CH3] + [O]CN=CC[N+](=O)[O-] | 3.613 |
| C-O | methoxy radical, C[O] + [CH2]N=CC[N+](=O)[O-] | 3.299 |
| C-N | [CH2]OC + [N]=CC[N+](=O)[O-] | 3.329 |
| C-C | [CH]=NCOC + [CH2][N+](=O)[O-] | 3.863 |
| C-H | [CH2]OCN=CC[N+](=O)[O-] + hydrogen atom, [H] | 4.211 |
| C-H | CO[CH]N=CC[N+](=O)[O-] + hydrogen atom, [H] | 3.443 |
| C-H | COCN=[C]C[N+](=O)[O-] + hydrogen atom, [H] | 4.325 |
| C-H | COCN=C[CH][N+](=O)[O-] + hydrogen atom, [H] | 3.823 |
| C-N | [CH2]C=NCOC + O=[N+][O-] | 2.085 |